Reaction thermochemistry, computed (isolated molecules, 298.15 K, ±0.6 kcal/mol)

reaction	type	reaction enthalpy (kcal/mol)	ΔG (kcal/mol)
FCOC(Br)C(Br)OC(F)(F)F -> FCOC=COC(F)(F)F + BrBr	reverse of the addition of bromine to the C=C bond	26.8	14.6
OC(COCF)OC(F)(F)F -> FCOC=COC(F)(F)F + O	reverse of the addition of water to the C=C bond	18.1	6.5
N#CC=COC(Cl)B(O)O + Cl -> N#CC=COCB(O)O + ClCl	reverse of the chlorination of a saturated carbon	27.9	27.6
N#CC1CC=CCC1OCB(O)O -> N#CC=COCB(O)O + C=CC=C	reverse of the Diels-Alder reaction with 1,3-butadiene	35.7	21.0
N#CCC(Cl)COCC(N)=O -> N#CCC=COCC(N)=O + Cl	reverse of the addition of hydrogen chloride to the C=C bond	11.2	0.4
N#CCCCOCC(N)=O -> N#CCC=COCC(N)=O + [H][H]	reverse of the hydrogenation of the C=C bond	27.6	18.6
N#CC(Cl)C=COCCCl + Cl -> N#CCC=COCCCl + ClCl	reverse of the chlorination of a saturated carbon	23.8	23.3
N#CCC1CC=CCC1OCCCl -> N#CCC=COCCCl + C=CC=C	reverse of the Diels-Alder reaction with 1,3-butadiene	41.4	25.9
CC#N + CC=COCCF -> N#CCC=COCCF + C	reverse of the exchange of groups with methane	-0.6	0.6
N#CCC(Br)C(Br)OCCF -> N#CCC=COCCF + BrBr	reverse of the addition of bromine to the C=C bond	27.3	15.6
C#N + CCCOC=C[N+](=O)[O-] -> N#CCCOC=C[N+](=O)[O-] + C	reverse of the exchange of groups with methane	-6.4	-6.2
CC#N + CCOC=C[N+](=O)[O-] -> N#CCCOC=C[N+](=O)[O-] + C	reverse of the exchange of groups with methane	1.7	2.8
N#CCOCC(Cl)C(F)F -> N#CCOC=CC(F)F + Cl	reverse of the addition of hydrogen chloride to the C=C bond	11.2	0.5
N#CCOC(Br)CC(F)F -> N#CCOC=CC(F)F + Br	reverse of the addition of hydrogen bromide to the C=C bond	19.1	8.4
N#CC(Cl)OC=CC1CO1 + Cl -> N#CCOC=CC1CO1 + ClCl	reverse of the chlorination of a saturated carbon	24.3	23.9
N#CCOC1CC=CCC1C1CO1 -> N#CCOC=CC1CO1 + C=CC=C	reverse of the Diels-Alder reaction with 1,3-butadiene	39.2	24.3